Computed conformers of C=C/C=C/CO[C@H](C=C)SC (isolated molecules, atoms numbered as in the SMILES, hydrogens last, ±0.4 kJ/mol):

conformer,shape,energy above the lowest (kJ/mol)
1,C1-C2-C3-C4 -180°; C3-C4-C5-O6 -119°; C4-C5-O6-C7 66°; C5-O6-C7-C8 -169°; O6-C7-C8-C9 -6°,0.0
2,C1-C2-C3-C4 -180°; C3-C4-C5-O6 2°; C4-C5-O6-C7 -173°; C5-O6-C7-C8 -165°; O6-C7-C8-C9 -5°,2.6
3,C1-C2-C3-C4 -179°; C3-C4-C5-O6 -118°; C4-C5-O6-C7 65°; C5-O6-C7-C8 -168°; O6-C7-C8-C9 133°,8.6
4,C1-C2-C3-C4 179°; C3-C4-C5-O6 -123°; C4-C5-O6-C7 -175°; C5-O6-C7-C8 -163°; O6-C7-C8-C9 -150°,10.0
5,C1-C2-C3-C4 179°; C3-C4-C5-O6 -2°; C4-C5-O6-C7 -179°; C5-O6-C7-C8 -76°; O6-C7-C8-C9 124°,13.3